## Enthalpies of homolysis of Cc1ccc(O)nc1 (calculated, isolated molecules, 298.15 K, ±0.5 kcal/mol)

{"bond": "C-O", "radicals_formed": "Cc1cc[c]nc1 + hydroxyl radical ([OH])", "enthalpy_of_homolysis_kcal_per_mol": 114.7}
{"bond": "C-H", "radicals_formed": "Cc1c[c]c(O)nc1 + hydrogen atom ([H])", "enthalpy_of_homolysis_kcal_per_mol": 114.5}
{"bond": "C-H", "radicals_formed": "Cc1[c]cc(O)nc1 + hydrogen atom ([H])", "enthalpy_of_homolysis_kcal_per_mol": 112.2}
{"bond": "C-H", "radicals_formed": "Cc1[c]nc(O)cc1 + hydrogen atom ([H])", "enthalpy_of_homolysis_kcal_per_mol": 108.4}
{"bond": "C-C", "radicals_formed": "methyl radical ([CH3]) + Oc1cc[c]cn1", "enthalpy_of_homolysis_kcal_per_mol": 105.0}
{"bond": "O-H", "radicals_formed": "Cc1ccc([O])nc1 + hydrogen atom ([H])", "enthalpy_of_homolysis_kcal_per_mol": 95.1}
{"bond": "C-H", "radicals_formed": "[CH2]c1ccc(O)nc1 + hydrogen atom ([H])", "enthalpy_of_homolysis_kcal_per_mol": 89.8}